Enthalpies of isomers, computed (isolated molecules, 298.15 K)

C15H18F2 (±0.3 kcal/mol)

{"isomer": "C=C[C@@H](Cc1ccccc1)C[C@@H](C=C)C(F)F", "delta_h_relative_to_the_lowest_isomer_listed_kcal_per_mol": 0.0}
{"isomer": "C=C[C@@H](Cc1ccccc1)C[C@H](C=C)C(F)F", "delta_h_relative_to_the_lowest_isomer_listed_kcal_per_mol": 0.3}

C9H18N2O3 (±0.2 kcal/mol)

{"isomer": "CC(C)[C@@H]1C[C@@H]([N+](=O)[O-])CN[C@H]1CO", "delta_h_relative_to_the_lowest_isomer_listed_kcal_per_mol": 0.0}
{"isomer": "CC(C)[C@@H]1C[C@H]([N+](=O)[O-])CN[C@H]1CO", "delta_h_relative_to_the_lowest_isomer_listed_kcal_per_mol": 1.1}
{"isomer": "CC(C)[C@@H]1C[C@H]([N+](=O)[O-])CN[C@@H]1CO", "delta_h_relative_to_the_lowest_isomer_listed_kcal_per_mol": 2.1}
{"isomer": "CC(C)[C@@H]1C[C@@H]([N+](=O)[O-])CN[C@@H]1CO", "delta_h_relative_to_the_lowest_isomer_listed_kcal_per_mol": 4.6}

C11H21N3 (±0.2 kcal/mol)

{"isomer": "C[C@@H]1CCCC[C@H]1/N=N/[C@@H]1CCNC1", "delta_h_relative_to_the_lowest_isomer_listed_kcal_per_mol": 0.0}
{"isomer": "C[C@@H]1CCCC[C@@H]1/N=N/[C@H]1CCNC1", "delta_h_relative_to_the_lowest_isomer_listed_kcal_per_mol": 2.1}

C13H11FS (±0.7 kcal/mol)

{"isomer": "CSc1cc(F)cc(-c2ccccc2)c1", "delta_h_relative_to_the_lowest_isomer_listed_kcal_per_mol": 0.0}
{"isomer": "CSc1ccc(-c2ccc(F)cc2)cc1", "delta_h_relative_to_the_lowest_isomer_listed_kcal_per_mol": 0.3}
{"isomer": "Fc1ccc(Cc2cccc(S)c2)cc1", "delta_h_relative_to_the_lowest_isomer_listed_kcal_per_mol": 0.9}
{"isomer": "Fc1ccc([C@@H](S)c2ccccc2)cc1", "delta_h_relative_to_the_lowest_isomer_listed_kcal_per_mol": 3.3}
{"isomer": "C=C(C)c1ccc(-c2ccc(F)cc2)s1", "delta_h_relative_to_the_lowest_isomer_listed_kcal_per_mol": 12.1}
{"isomer": "Fc1ccc(C/C=C/c2cccs2)cc1", "delta_h_relative_to_the_lowest_isomer_listed_kcal_per_mol": 16.1}
{"isomer": "Fc1ccc(-c2ccc(C3CC3)s2)cc1", "delta_h_relative_to_the_lowest_isomer_listed_kcal_per_mol": 22.9}

C9H17NO (±0.2 kcal/mol)

{"isomer": "CC(C)(C)C/C=C/CC(N)=O", "delta_h_relative_to_the_lowest_isomer_listed_kcal_per_mol": 0.0}
{"isomer": "CC(C)(C)C/C=C\\CC(N)=O", "delta_h_relative_to_the_lowest_isomer_listed_kcal_per_mol": 1.0}

C7H11BrO2 (±0.5 kcal/mol)

{"isomer": "CC(C)[C@@H]1C[C@@H](Br)OC1=O", "delta_h_relative_to_the_lowest_isomer_listed_kcal_per_mol": 0.0}
{"isomer": "O=C1CC[C@@H](Br)C[C@@H]1CO", "delta_h_relative_to_the_lowest_isomer_listed_kcal_per_mol": 6.6}
{"isomer": "O=C1CC[C@@H](CO)C[C@@H]1Br", "delta_h_relative_to_the_lowest_isomer_listed_kcal_per_mol": 11.2}
{"isomer": "CO[C@@H]1C[C@@H](Br)CCC1=O", "delta_h_relative_to_the_lowest_isomer_listed_kcal_per_mol": 19.2}
{"isomer": "CO[C@@H]1CCC(=O)[C@@H](Br)C1", "delta_h_relative_to_the_lowest_isomer_listed_kcal_per_mol": 20.2}

C8H15NO (±0.2 kcal/mol)

{"isomer": "CC(C)/C=C/C=N/CCO", "delta_h_relative_to_the_lowest_isomer_listed_kcal_per_mol": 0.0}
{"isomer": "CC(C)/C=C\\C=N\\CCO", "delta_h_relative_to_the_lowest_isomer_listed_kcal_per_mol": 1.9}
{"isomer": "CC(C)/C=C/C=N\\CCO", "delta_h_relative_to_the_lowest_isomer_listed_kcal_per_mol": 2.6}
{"isomer": "CC(C)/C=C\\C=N/CCO", "delta_h_relative_to_the_lowest_isomer_listed_kcal_per_mol": 4.7}

C11H12O3 (±0.2 kcal/mol)

{"isomer": "C[C@@H]1COC(=O)[C@H]1Oc1ccccc1", "delta_h_relative_to_the_lowest_isomer_listed_kcal_per_mol": 0.0}
{"isomer": "C[C@@H]1COC(=O)[C@@H]1Oc1ccccc1", "delta_h_relative_to_the_lowest_isomer_listed_kcal_per_mol": 0.4}